# Computed bond dissociation enthalpy by substituent (isolated molecules, 298.15 K, machine-learned potential, ±2 kJ/mol)

| substituent | molecule | product | bond dissociation enthalpy (kJ/mol) |
| --- | --- | --- | --- |
| ethyl | CCCNC(=O)NCO | CCC[N]C(=O)NCO + [H] | 432 |
| trifluoromethyl | O=C(NCO)NCC(F)(F)F | O=C([N]CC(F)(F)F)NCO + [H] | 437 |
| cyano | N#CCNC(=O)NCO | N#CC[N]C(=O)NCO + [H] | 442 |
| dimethylamino | CN(C)CNC(=O)NCO | CN(C)C[N]C(=O)NCO + [H] | 443 |
| acetoxy | CC(=O)OCNC(=O)NCO | CC(=O)OC[N]C(=O)NCO + [H] | 449 |